Calculated positions (bohr) and forces (hartree/bohr, ±0.00018), a distorted molecule. Atoms in the order of the SMILES, hydrogens last

**C[Si](C)(C)[C@@H](Cl)CO**

Energy above the relaxed shape: 0.0424 hartree

{"atoms": ["C", "Si", "C", "C", "C", "Cl", "C", "O", "H", "H", "H", "H", "H", "H", "H", "H", "H", "H", "H", "H", "H"],
 "positions": [[0.24, 0.824, 3.598], [0.108, -1.165, 0.549], [-3.167, -2.087, 0.025], [2.38, -3.824, 0.691], [1.399, 1.093, -1.962], [0.873, -0.303, -4.894], [0.308, 3.934, -1.962], [-2.43, 3.905, -2.121], [-0.254, -0.417, 5.409], [1.932, 1.494, 4.09], [-1.198, 2.292, 3.722], [-3.244, -2.873, -2.027], [-4.422, -0.668, 0.1], [-3.752, -3.675, 1.398], [1.768, -5.193, 2.207], [4.201, -3.218, 1.188], [2.337, -4.712, -1.086], [3.401, 1.272, -1.725], [1.173, 4.814, -3.498], [0.559, 4.777, -0.116], [-2.852, 3.082, -3.606]],
 "forces": [[-0.0778, -0.0654, 0.0197], [0.0133, 0.0369, 0.0303], [0.0281, -0.0942, -0.0273], [-0.0382, -0.0108, 0.034], [-0.0236, 0.0327, 0.0258], [-0.003, -0.0065, -0.0257], [-0.0347, -0.0634, 0.0274], [0.028, 0.0186, 0.026], [0.0068, 0.0168, -0.0387], [0.0709, 0.0327, 0.012], [0.0016, 0.0032, -0.0072], [-0.0025, 0.0077, 0.0345], [-0.0444, 0.0541, 0.0063], [0.0088, 0.0238, -0.0229], [0.0049, 0.0111, -0.0176], [0.027, 0.0094, 0.0028], [0.0052, -0.017, -0.0224], [0.0145, -0.0006, 0.0013], [0.0114, 0.025, -0.0224], [0.0142, 0.0042, -0.0015], [-0.0104, -0.0182, -0.0344]]}

Bond to hydrogen, length, relaxed length, force on H away from its neighbour:
C1–H9 2.250 2.060 -0.0419
C1–H10 1.885 2.064 0.0784
C1–H11 2.059 2.061 0.0007
C3–H12 2.199 2.059 -0.0349
C3–H13 1.896 2.059 0.0701
C3–H14 2.179 2.063 -0.0341
C4–H15 2.132 2.060 -0.0210
C4–H16 1.982 2.061 0.0284
C4–H17 1.987 2.062 0.0275
C5–H18 2.024 2.062 0.0144
C7–H19 1.970 2.068 0.0336
C7–H20 2.045 2.059 0.0021
O8–H21 1.749 1.817 0.0403